Calculated bond dissociation enthalpy by substituent (isolated molecules, 298.15 K, machine-learned potential, ±0.5 kcal/mol)

{"substituent": "silyl", "molecule": "CS(=O)(=O)OCC[SiH3]", "product": "[CH2]OS(C)(=O)=O + [CH2][SiH3]", "bond_dissociation_enthalpy_kcal_per_mol": 88.0}
{"substituent": "carboxy", "molecule": "CS(=O)(=O)OCCC(=O)O", "product": "[CH2]OS(C)(=O)=O + [CH2]C(=O)O", "bond_dissociation_enthalpy_kcal_per_mol": 87.8}
{"substituent": "acetoxy", "molecule": "CC(=O)OCCOS(C)(=O)=O", "product": "[CH2]OC(C)=O + [CH2]OS(C)(=O)=O", "bond_dissociation_enthalpy_kcal_per_mol": 90.5}
{"substituent": "4-cyanophenyl", "molecule": "CS(=O)(=O)OCCc1ccc(C#N)cc1", "product": "[CH2]OS(C)(=O)=O + [CH2]c1ccc(C#N)cc1", "bond_dissociation_enthalpy_kcal_per_mol": 78.6}
{"substituent": "H", "molecule": "CCOS(C)(=O)=O", "product": "[CH3] + [CH2]OS(C)(=O)=O", "bond_dissociation_enthalpy_kcal_per_mol": 91.4}
{"substituent": "propargyl", "molecule": "C#CCCCOS(C)(=O)=O", "product": "C#CC[CH2] + [CH2]OS(C)(=O)=O", "bond_dissociation_enthalpy_kcal_per_mol": 92.5}
{"substituent": "vinyl", "molecule": "C=CCCOS(C)(=O)=O", "product": "[CH2]C=C + [CH2]OS(C)(=O)=O", "bond_dissociation_enthalpy_kcal_per_mol": 75.9}
{"substituent": "oxiranyl", "molecule": "CS(=O)(=O)OCCC1CO1", "product": "[CH2]OS(C)(=O)=O + [CH2]C1CO1", "bond_dissociation_enthalpy_kcal_per_mol": 89.3}
{"substituent": "trimethylsilyl", "molecule": "C[Si](C)(C)CCOS(C)(=O)=O", "product": "[CH2][Si](C)(C)C + [CH2]OS(C)(=O)=O", "bond_dissociation_enthalpy_kcal_per_mol": 88.9}
{"substituent": "4-aminophenyl", "molecule": "CS(=O)(=O)OCCc1ccc(N)cc1", "product": "[CH2]OS(C)(=O)=O + [CH2]c1ccc(N)cc1", "bond_dissociation_enthalpy_kcal_per_mol": 79.7}
{"substituent": "fluoro", "molecule": "CS(=O)(=O)OCCF", "product": "[CH2]OS(C)(=O)=O + [CH2]F", "bond_dissociation_enthalpy_kcal_per_mol": 91.8}
{"substituent": "4-methylphenyl", "molecule": "Cc1ccc(CCOS(C)(=O)=O)cc1", "product": "[CH2]c1ccc(C)cc1 + [CH2]OS(C)(=O)=O", "bond_dissociation_enthalpy_kcal_per_mol": 80.0}
{"substituent": "phenyl", "molecule": "CS(=O)(=O)OCCc1ccccc1", "product": "[CH2]OS(C)(=O)=O + [CH2]c1ccccc1", "bond_dissociation_enthalpy_kcal_per_mol": 80.1}
{"substituent": "bromo", "molecule": "CS(=O)(=O)OCCBr", "product": "[CH2]OS(C)(=O)=O + [CH2]Br", "bond_dissociation_enthalpy_kcal_per_mol": 89.3}
{"substituent": "amino", "molecule": "CS(=O)(=O)OCCN", "product": "[CH2]OS(C)(=O)=O + [CH2]N", "bond_dissociation_enthalpy_kcal_per_mol": 84.6}
{"substituent": "cyclobutyl", "molecule": "CS(=O)(=O)OCCC1CCC1", "product": "[CH2]OS(C)(=O)=O + [CH2]C1CCC1", "bond_dissociation_enthalpy_kcal_per_mol": 90.3}
{"substituent": "methoxy", "molecule": "COCCOS(C)(=O)=O", "product": "[CH2]OC + [CH2]OS(C)(=O)=O", "bond_dissociation_enthalpy_kcal_per_mol": 87.8}
{"substituent": "cyclopropyl", "molecule": "CS(=O)(=O)OCCC1CC1", "product": "[CH2]OS(C)(=O)=O + [CH2]C1CC1", "bond_dissociation_enthalpy_kcal_per_mol": 88.2}
{"substituent": "2-thienyl", "molecule": "CS(=O)(=O)OCCc1cccs1", "product": "[CH2]OS(C)(=O)=O + [CH2]c1cccs1", "bond_dissociation_enthalpy_kcal_per_mol": 77.2}
{"substituent": "2-oxopropyl", "molecule": "CC(=O)CCCOS(C)(=O)=O", "product": "[CH2]CC(C)=O + [CH2]OS(C)(=O)=O", "bond_dissociation_enthalpy_kcal_per_mol": 92.9}